Reaction enthalpies from bond strengths, calculated (gas phase, 298.15 K, bond dissociation enthalpies in kJ/mol, ±2 kJ/mol):

CSCCCCCC#N + OO (hydrogen peroxide) → CSCCO + N#CCCCO: ΔH -216.4 kJ/mol
  broken: C-C in CSCCCCCC#N 370.2, O-O in OO (hydrogen peroxide) 209.5
  formed: C-O in CSCCO 397.3, C-O in N#CCCCO 398.8

CSCCCCCC=O + OO (hydrogen peroxide) → CSCCCCCO + O=CO (formic acid): ΔH -290.1 kJ/mol
  broken: C-C in CSCCCCCC=O 350.8, O-O in OO (hydrogen peroxide) 209.5
  formed: C-O in CSCCCCCO 393.6, C-O in O=CO (formic acid) 456.8

CSCCCCCSC + S (hydrogen sulfide) → CSCCCS + CCSC: ΔH 13.5 kJ/mol
  broken: C-C in CSCCCCCSC 368.5, S-H in S (hydrogen sulfide) 380.5
  formed: C-S in CSCCCS 315.3, C-H in CCSC 420.2

FCCCCCBr + Br (hydrogen bromide) → BrCCCCCBr + F (hydrogen fluoride): ΔH -30.5 kJ/mol
  broken: C-F in FCCCCCBr 473.8, Br-H in Br (hydrogen bromide) 364.7
  formed: C-Br in BrCCCCCBr 298.7, F-H in F (hydrogen fluoride) 570.3